**Bond dissociation enthalpies of CS(=O)CCCB(O)O, computed (isolated molecules, 298.15 K, machine-learned potential, ±2 kJ/mol)**

bond: radicals formed, bond dissociation enthalpy (kJ/mol)
C-S: methyl radical ([CH3]) + O=[S]CCCB(O)O, 236.5
C-S: C[S]=O + [CH2]CCB(O)O, 245.8
C-C: [CH2]CS(C)=O + [CH2]B(O)O, 368.8
C-C: [CH2]S(C)=O + [CH2]CB(O)O, 389.5
C-H: CS(=O)C[CH]CB(O)O + hydrogen atom ([H]), 401.0
C-H: CS(=O)CC[CH]B(O)O + hydrogen atom ([H]), 404.4
C-H: CS(=O)[CH]CCB(O)O + hydrogen atom ([H]), 414.6
C-H: [CH2]S(=O)CCCB(O)O + hydrogen atom ([H]), 425.7
C-B: [CH2]CCS(C)=O + O[B]O, 451.8
O-H: CS(=O)CCCB([O])O + hydrogen atom ([H]), 498.7
B-O: CS(=O)CCC[B]O + hydroxyl radical ([OH]), 643.7